Reaction energies, computed (isolated molecules, 298.15 K, ±0.019 to 0.04 eV)

reaction	reaction enthalpy (eV)
CSCNS(=O)(=O)CN(C)C + ClCl = CSCNS(=O)(=O)C(Cl)N(C)C + Cl	-1.242
CSCNS(=O)(=O)CN(C)C + OO = CN(C)CS(=O)(=O)NCS(C)=O + O	-2.288
CSCNS(=O)(=O)CN(C)C + ClCl = CSC(Cl)NS(=O)(=O)CN(C)C + Cl	-1.312
CC(=O)NN1CCN([N+](=O)[O-])CC1 + C = CC + O=CNN1CCN([N+](=O)[O-])CC1	0.386
CC(=O)NN1CCN([N+](=O)[O-])CC1 + ClCl = O=C(CCl)NN1CCN([N+](=O)[O-])CC1 + Cl	-1.114
CC(=O)NN1CCN([N+](=O)[O-])CC1 + ClCl = CC(=O)NN1CCN([N+](=O)[O-])CC1Cl + Cl	-1.396
CC(=O)NN1CCN([N+](=O)[O-])CC1 + O = CC(=O)O + NN1CCN([N+](=O)[O-])CC1	0.118
NC(=S)CCCl + C = CCCCl + NC=S	0.318
NC(=S)CCCl = C=CC(N)=S + Cl	0.602
NC(=S)CCCl + O = NC(=S)CCO + Cl	0.163
NC(=S)CCCl + C = CCC(N)=S + CCl	0.206
C=C(C(C)=O)c1nnc(SC)[nH]1 + C#N = C=C(c1nnc(SC)[nH]1)C(C)(O)C#N	-0.315
C=C(C(C)=O)c1nnc(SC)[nH]1 + ClCl = C=C(C(C)=O)c1nnc(SCCl)[nH]1 + Cl	-1.088
C=C(C(C)=O)c1nnc(SC)[nH]1 + CO = C=C(c1nnc(SC)[nH]1)C(C)(O)OC	-0.280
C=C(C(C)=O)c1nnc(SC)[nH]1 + O = CSc1nnc(C(CO)C(C)=O)[nH]1	-0.339
CC(=O)CC(O)Cl + NO = CC(CC(O)Cl)=NO + O	-0.424
CC(=O)CC(O)Cl + ClCl = O=C(CCl)CC(O)Cl + Cl	-1.050
CC(=O)CC(O)Cl = CC(=O)C=CO + Cl	0.250
CC(=O)CC(O)Cl = CC(=O)CC(=O)Cl + [H][H]	0.681
CSc1cc(C(F)(F)F)oc1N(C)C + O[N+](=O)[O-] = CSc1c(N(C)C)oc(C(F)(F)F)c1[N+](=O)[O-] + O	-0.885
CSc1cc(C(F)(F)F)oc1N(C)C + C = CSc1cc(C)oc1N(C)C + FC(F)F	0.090
CSc1cc(C(F)(F)F)oc1N(C)C + ClCl = CN(C)c1oc(C(F)(F)F)cc1SCCl + Cl	-1.191
CSc1cc(C(F)(F)F)oc1N(C)C + OO = CN(C)c1oc(C(F)(F)F)cc1S(C)=O + O	-2.127
CN(C)c1cc(S(C)(=O)=O)[nH]n1 + O[N+](=O)[O-] = CN(C)c1n[nH]c(S(C)(=O)=O)c1[N+](=O)[O-] + O	-1.000
CN(C)c1cc(S(C)(=O)=O)[nH]n1 + ClCl = CN(CCl)c1cc(S(C)(=O)=O)[nH]n1 + Cl	-1.429
CN(C)c1cc(S(C)(=O)=O)[nH]n1 + ClCl = CN(C)c1cc(S(=O)(=O)CCl)[nH]n1 + Cl	-0.992
CN(C)c1cc(S(C)(=O)=O)[nH]n1 + ClCl = CN(C)c1n[nH]c(S(C)(=O)=O)c1Cl + Cl	-1.049
C=CC(OC=CN)C1CCC1 + C=CC=C = NC=COC(C1CC=CCC1)C1CCC1	-1.689
C=CC(OC=CN)C1CCC1 + Br = C=CC(OC(Br)CN)C1CCC1	-0.647
C=CC(OC=CN)C1CCC1 + [H][H] = CCC(OC=CN)C1CCC1	-1.289
C=CC(OC=CN)C1CCC1 + C=CC=C = C=CC(OC1CC=CCC1N)C1CCC1	-1.583
CSc1cccc(C#N)c1F + O = CSc1cccc(C(N)=O)c1F	-0.855
CSc1cccc(C#N)c1F + O[N+](=O)[O-] = CSc1ccc([N+](=O)[O-])c(C#N)c1F + O	-0.964
CSc1cccc(C#N)c1F + O[N+](=O)[O-] = CSc1cc([N+](=O)[O-])cc(C#N)c1F + O	-1.166
CSc1cccc(C#N)c1F + ClCl = N#Cc1cccc(SCCl)c1F + Cl	-1.151
O=C(CCO)NCBr + C = CCC(=O)NCBr + CO	0.336
O=C(CCO)NCBr + ClCl = O=C(CC(O)Cl)NCBr + Cl	-1.481
O=C(CCO)NCBr + ClCl = O=C(CCO)NC(Cl)Br + Cl	-1.078
O=C(CCO)NCBr + O = NCBr + O=C(O)CCO	0.081
CC(=O)COC(=O)c1cccc(CO)c1 + ClCl = O=C(CCl)COC(=O)c1cccc(CO)c1 + Cl	-1.067
CC(=O)COC(=O)c1cccc(CO)c1 + ClCl = CC(=O)COC(=O)c1cc(CO)ccc1Cl + Cl	-1.072
CC(=O)COC(=O)c1cccc(CO)c1 + O = CC(=O)CO + O=C(O)c1cccc(CO)c1	0.031
CC(=O)COC(=O)c1cccc(CO)c1 + CO = COC(C)(O)COC(=O)c1cccc(CO)c1	-0.488
CN(C)CC(=O)NCC=O + ClCl = CN(C)C(Cl)C(=O)NCC=O + Cl	-1.324
CN(C)CC(=O)NCC=O + C = CC(=O)NCC=O + CN(C)C	0.211
CN(C)CC(=O)NCC=O + O = CN(C)CC(=O)NCC(O)O	-0.465
CN(C)CC(=O)NCC=O + C = CCN(C)C + O=CCNC=O	0.452